**Geometry (calculated, gas phase, Å, at the energy minimum)**

22
C10H10OS
C -0.1876 -1.2825 -2.7746
H -0.8074 0.0995 2.5274
H 3.0650 -0.3881 1.5411
H -0.4527 -1.3573 1.6145
C 2.0315 -0.7022 1.5861
C 1.0353 0.1763 1.4652
H -1.3341 -0.4038 -4.4342
O -3.1449 1.7708 1.0682
H 0.5057 -1.6447 -0.7015
H 0.4444 -1.9748 -3.3086
C -0.4034 -0.2670 1.5803
C -1.0582 -0.1729 -0.9233
H 0.8628 1.9487 0.2789
C 1.2690 1.6384 1.2427
H 2.3308 1.8725 1.2643
H 1.8361 -1.7557 1.7374
C -2.2782 1.0545 0.7700
C -1.1011 -0.4780 -3.3862
H 0.7647 2.2326 2.0075
C -0.1583 -1.1102 -1.3620
C -1.2875 0.2386 0.4572
S -1.9319 0.5053 -2.2504
SMILES: C=C(C)CC(=C=O)c1cccs1